Proton affinities, calculated (isolated molecules, 298.15 K, ±2 kJ/mol)

**O=C(C[SiH3])OC(=O)CC1CO1**

ion formed: atom | proton affinity (kJ/mol)
O=C(C[SiH3])OC(=[OH+])CC1CO1: O | 862.6
O=C(CC1CO1)OC(=[OH+])C[SiH3]: O | 859.0

**O=C(C[SiH3])OC(=O)CCF**

O=C(CCF)OC(=[OH+])C[SiH3]: O | 845.7
O=C(C[SiH3])OC(=[OH+])CCF: O | 840.3

**O=C(Cc1ccc(Cl)cc1)OC(=O)CC(F)(F)F**

O=C(CC(F)(F)F)OC(=[OH+])Cc1ccc(Cl)cc1: O | 807.3
O=C(Cc1ccc(Cl)cc1)OC(=[OH+])CC(F)(F)F: O | 801.2

**O=C(O)CC(=O)OC(=O)CC1CCC1**

O=C(O)CC(=O)OC(=[OH+])CC1CCC1: O | 842.4

**O=C(O)CC(=O)OC(=O)Cc1ccco1**

O=C(O)CC(=[OH+])OC(=O)Cc1ccco1: O | 853.2
O=C(O)CC(=O)OC(=[OH+])Cc1ccco1: O | 842.2

**O=C(O)CCC(=O)OC(=O)CBr**

O=C(O)CCC(=[OH+])OC(=O)CBr: O | 859.4
O=C(CBr)OC(=O)CCC(O)=[OH+]: O | 852.6
O=C(O)CCC(=O)OC(=[OH+])CBr: O | 837.2

**O=CCC(=O)OC(=O)C[SiH3]**

O=CCC(=O)OC(=[OH+])C[SiH3]: O | 849.9
O=CCC(=[OH+])OC(=O)C[SiH3]: O | 839.9

**O=CCC(=O)OC(=O)Cc1ccc([N+](=O)[O-])cc1**

O=CCC(=[OH+])OC(=O)Cc1ccc([N+](=O)[O-])cc1: O | 821.5
O=CCC(=O)OC(=[OH+])Cc1ccc([N+](=O)[O-])cc1: O | 812.6